## Isomers, computed (gas phase, 298.15 K, from a machine-learned potential, ±0.3 kcal/mol)

### C10H16FN7O2S

isomer,ΔH relative to the lowest isomer listed (kcal/mol)
CS(=O)(=O)[C@@H](NN)c1nnncc1/N=C/[C@H]1C[C@@H](F)CN1,0.0
CS(=O)(=O)[C@@H](NN)c1nnncc1/N=C/[C@@H]1C[C@@H](F)CN1,1.7
CS(=O)(=O)[C@@H](NN)c1nnncc1/N=C/[C@@H]1C[C@H](F)CN1,2.3
CS(=O)(=O)[C@@H](NN)c1nnncc1/N=C/[C@H]1C[C@H](F)CN1,3.1

### C9H11BrN4O3

isomer,ΔH relative to the lowest isomer listed (kcal/mol)
C#CN1C[C@@H]([C@@](O)(CO)c2nnon2)C[C@@H]1Br,0.0
C#CN1C[C@@H]([C@](O)(CO)c2nnon2)C[C@@H]1Br,0.1
C#CN1C[C@@H]([C@](O)(CO)c2nnon2)C[C@H]1Br,0.2
C#CN1C[C@@H]([C@@](O)(CO)c2nnon2)C[C@H]1Br,0.9